**Geometry of C=C/C=C(/C(=O)OC)C1CC1, C9H12O2 (calculated, isolated molecules, Å, at the energy minimum)**

23
C9H12O2
C 3.57 -0.90 1.11
C 2.26 -0.65 1.13
C 1.56 -0.09 -0.01
C 0.25 0.19 -0.08
C -0.21 0.87 -1.33
O 0.46 1.01 -2.33
O -1.46 1.35 -1.21
C -1.93 2.04 -2.37
C -0.75 -0.09 0.98
C -0.82 -1.45 1.64
C -1.89 -1.03 0.68
H 4.08 -1.31 1.97
H 4.16 -0.69 0.23
H 1.68 -0.86 2.03
H 2.16 0.15 -0.88
H -2.93 2.38 -2.11
H -1.96 1.38 -3.22
H -1.28 2.89 -2.59
H -1.01 0.75 1.61
H -1.05 -1.49 2.69
H -0.12 -2.20 1.29
H -2.87 -0.77 1.07
H -1.90 -1.49 -0.30

Rotational constants (GHz): 1.587, 0.771, 0.543